Computed geometry of c1snc2c1[C@H]1CCCC[C@H]21, C9H11NS (isolated molecules, Å, at the energy minimum)

Rotational constants (GHz): 2.794, 0.595, 0.507

22
c1snc2c1[C@H]1CCCC[C@H]21 C9H11NS
C 0.4526 0.8472 -1.9229
H -2.3711 -3.2302 1.0520
H -1.6145 0.7265 -1.2141
S -1.4293 -2.3777 3.1641
C 1.4596 0.9649 0.4764
H 1.1828 0.1252 -2.2996
H 2.2295 0.2076 0.3151
C 1.1308 1.7070 -0.8366
C -1.0085 -1.4664 0.8881
H 0.5524 -1.2846 -0.5236
C -1.7258 -2.4700 1.4611
N -0.4009 -1.0634 3.1305
H 0.1923 1.4912 -2.7637
H 2.0374 2.1436 -1.2572
C -0.3060 -0.7288 1.8710
C -0.7897 0.0547 -1.4610
C -0.3164 -0.6844 -0.2337
H 1.8308 1.6677 1.2221
H -0.6034 1.1138 0.9201
H -1.1239 -0.6073 -2.2606
H 0.4703 2.5423 -0.5879
C 0.1510 0.3213 0.8606